# Electron affinities of radicals (computed, gas phase, 298.15 K, ±0.5 kcal/mol)

| radical | anion | electron affinity (kcal/mol) |
| --- | --- | --- |
| [O]C(=O)CNOC(F)(F)F | O=C([O-])CNOC(F)(F)F | 95.7 |